## Reaction energies (calculated, gas phase, 298.15 K, ±0.8 kcal/mol)

{"reaction": "Fc1ccnc(-c2ccccc2)n1 + chlorine, ClCl = Fc1nc(-c2ccccc2)ncc1Cl + hydrogen chloride, Cl", "type": "chlorination of the aromatic ring", "heat_of_reaction_kcal_per_mol": -25.2, "delta_g_kcal_per_mol": -24.6}
{"reaction": "Fc1ccnc(Br)n1 + chlorine, ClCl = Fc1nc(Br)ncc1Cl + hydrogen chloride, Cl", "type": "chlorination of the aromatic ring", "heat_of_reaction_kcal_per_mol": -24.5, "delta_g_kcal_per_mol": -24.0}
{"reaction": "Fc1ccnc(C(F)(F)F)n1 + nitric acid, O[N+](=O)[O-] = O=[N+]([O-])c1cc(F)nc(C(F)(F)F)n1 + water, O", "type": "nitration of the aromatic ring with nitric acid", "heat_of_reaction_kcal_per_mol": -22.9, "delta_g_kcal_per_mol": -21.5}